**Conformers, calculated (isolated molecules, atoms numbered as in the SMILES, hydrogens last, ±0.1 kcal/mol)**

**C=C[C@]1(C(=O)Oc2ncn[nH]2)N[C@@](F)(OC)[C@@H](CC(F)(F)F)S1**

| conformer | shape | ΔE (kcal/mol) |
| --- | --- | --- |
| 1 | C1-C2-C3-C4 117°; C2-C3-C4-O5 -141°; C3-C4-O6-C7 175°; C4-O6-C7-N8 -178°; N12-C13-O15-C16 -65°; hydrogen bond N11-H···O5 2.11 Å; hydrogen bond N12-H···O5 2.13 Å | 0.00 |
| 2 | C1-C2-C3-C4 126°; C2-C3-C4-O5 -118°; C3-C4-O6-C7 180°; C4-O6-C7-N8 178°; N12-C13-O15-C16 -62°; hydrogen bond N11-H···O5 2.11 Å | 1.40 |
| 3 | C1-C2-C3-C4 116°; C2-C3-C4-O5 -138°; C3-C4-O6-C7 171°; C4-O6-C7-N8 -78°; N12-C13-O15-C16 -64°; hydrogen bond N12-H···O5 2.12 Å | 2.73 |
| 4 | C1-C2-C3-C4 -123°; C2-C3-C4-O5 27°; C3-C4-O6-C7 -174°; C4-O6-C7-N8 178°; N12-C13-O15-C16 -66°; hydrogen bond N11-H···O5 2.11 Å | 2.73 |
| 5 | C1-C2-C3-C4 -114°; C2-C3-C4-O5 -129°; C3-C4-O6-C7 174°; C4-O6-C7-N8 -179°; N12-C13-O15-C16 -62°; hydrogen bond N11-H···O5 2.10 Å; hydrogen bond N12-H···O5 2.15 Å | 3.79 |

**CN(CF)C(=O)Cc1ccc(C#N)cc1**

| conformer | shape | ΔE (kcal/mol) |
| --- | --- | --- |
| 1 | C1-N2-C3-F4 -84°; C1-N2-C5-O6 -8°; N2-C5-C7-C8 79°; C5-C7-C8-C9 45° | 0.00 |
| 2 | C1-N2-C3-F4 86°; C1-N2-C5-O6 7°; N2-C5-C7-C8 -81°; C5-C7-C8-C9 137° | 0.11 |
| 3 | C1-N2-C3-F4 -71°; C1-N2-C5-O6 -6°; N2-C5-C7-C8 -81°; C5-C7-C8-C9 131° | 0.73 |
| 4 | C1-N2-C3-F4 -79°; C1-N2-C5-O6 -8°; N2-C5-C7-C8 178°; C5-C7-C8-C9 90° | 1.11 |
| 5 | C1-N2-C3-F4 -74°; C1-N2-C5-O6 173°; N2-C5-C7-C8 80°; C5-C7-C8-C9 -144° | 1.51 |

**CC(=O)[C@H]1CCO[C@](F)(C(=O)c2ocnc2CCO)C1**

| conformer | shape | ΔE (kcal/mol) |
| --- | --- | --- |
| 1 | C1-C2-C4-C5 -172°; O7-C8-C10-O11 -120°; C8-C10-C12-O13 -1°; N15-C16-C17-C18 4°; C16-C17-C18-O19 179°; C2 on C4 axial; F9 on C8 axial; C10 on C8 equatorial | 0.00 |
| 2 | C1-C2-C4-C5 -171°; O7-C8-C10-O11 132°; C8-C10-C12-O13 -10°; N15-C16-C17-C18 -89°; C16-C17-C18-O19 178°; C2 on C4 axial; F9 on C8 axial; C10 on C8 equatorial | 0.86 |
| 3 | C1-C2-C4-C5 84°; O7-C8-C10-O11 -124°; C8-C10-C12-O13 178°; N15-C16-C17-C18 84°; C16-C17-C18-O19 163°; C2 on C4 equatorial; F9 on C8 equatorial; C10 on C8 axial | 1.15 |
| 4 | C1-C2-C4-C5 58°; O7-C8-C10-O11 -118°; C8-C10-C12-O13 179°; N15-C16-C17-C18 -77°; C16-C17-C18-O19 178°; C2 on C4 equatorial; F9 on C8 equatorial; C10 on C8 axial | 1.31 |
| 5 | C1-C2-C4-C5 32°; O7-C8-C10-O11 -40°; C8-C10-C12-O13 -161°; N15-C16-C17-C18 78°; C16-C17-C18-O19 177°; C2 on C4 axial; F9 on C8 axial; C10 on C8 equatorial; hydrogen bond O19-H···O3 2.12 Å | 1.63 |